**Vibrations (calculated, gas phase, harmonic)**

C#CCNS(=O)(=O)C[N+](=O)[O-], C4H6N2O4S

Frequencies (harmonic, cm-1): 34, 46, 73, 128, 156, 197, 232, 291, 319, 320, 402, 412, 487, 536, 588, 598, 647, 657, 685, 744, 795, 854, 934, 944, 951, 1020, 1111, 1187, 1222, 1277, 1303, 1376, 1402, 1418, 1437, 1480, 1484, 1621, 2176, 3085, 3103, 3135, 3193, 3457, 3559
Zero-point energy: 73.0 kcal/mol
Entropy at 298.15 K (vibrations below 60 cm^-1 counted as 60): 439.6 J/(mol K)
Rotational constants (GHz): 1.219, 0.955, 0.657

CC(C)(C)c1ccc(/C=C\[C@H]2CCCOC2)s1, C15H22OS

Frequencies (harmonic, cm-1): 19, 36, 46, 63, 82, 120, 147, 174, 217, 243, 250, 277, 287, 304, 309, 317, 330, 350, 395, 414, 438, 441, 481, 517, 520, 591, 610, 616, 654, 675, 717, 757, 767, 822, 837, 850, 871, 885, 892, 910, 931, 946, 956, 965, 994, 1011, 1031, 1046, 1055, 1058, 1066, 1097, 1104, 1139, 1155, 1206, 1219, 1227, 1236, 1246, 1252, 1279, 1296, 1303, 1322, 1336, 1348, 1350, 1365, 1390, 1395, 1400, 1401, 1419, 1428, 1445, 1484, 1485, 1489, 1491, 1494, 1500, 1508, 1509, 1510, 1512, 1528, 1575, 1680, 2974, 2980, 3019, 3026, 3028, 3034, 3042, 3048, 3085, 3092, 3102, 3104, 3107, 3108, 3111, 3112, 3115, 3115, 3144, 3168, 3204, 3226
Zero-point energy: 213.5 kcal/mol
Entropy at 298.15 K (vibrations below 60 cm^-1 counted as 60): 552.8 J/(mol K)
Rotational constants (GHz): 0.984, 0.195, 0.180

CC(C)[C@H](C=O)/C=C\c1ccc([N+](=O)[O-])cc1, C13H15NO3

Frequencies (harmonic, cm-1): 27, 41, 56, 65, 71, 94, 110, 146, 196, 216, 226, 253, 265, 295, 312, 356, 370, 399, 422, 450, 466, 518, 524, 558, 587, 638, 684, 716, 744, 784, 809, 856, 868, 871, 894, 934, 957, 970, 977, 989, 1001, 1015, 1033, 1060, 1093, 1127, 1133, 1155, 1174, 1201, 1207, 1216, 1254, 1271, 1292, 1336, 1348, 1358, 1382, 1385, 1410, 1414, 1428, 1430, 1449, 1492, 1499, 1513, 1515, 1536, 1581, 1645, 1648, 1686, 1773, 2909, 3007, 3031, 3034, 3077, 3104, 3108, 3116, 3121, 3136, 3160, 3186, 3205, 3234, 3236
Zero-point energy: 162.2 kcal/mol
Entropy at 298.15 K (vibrations below 60 cm^-1 counted as 60): 548.2 J/(mol K)
Rotational constants (GHz): 0.888, 0.213, 0.201